A relaxed molecule: calculated positions (Å); atoms in the order of the SMILES, hydrogens last

# C=C[C@@H](N/C=C/[C@@H]1CO1)c1ccc(Cl)cc1

{"atoms": ["C", "C", "C", "N", "C", "C", "C", "C", "O", "C", "C", "C", "C", "Cl", "C", "C", "H", "H", "H", "H", "H", "H", "H", "H", "H", "H", "H", "H", "H", "H"],
 "positions": [[1.999, 3.319, -0.405], [1.508, 2.331, 0.34], [0.624, 1.243, -0.199], [1.308, -0.034, -0.014], [0.705, -1.169, -0.546], [1.35, -2.229, -1.049], [0.633, -3.432, -1.487], [1.277, -4.745, -1.539], [1.047, -4.008, -2.741], [-0.708, 1.256, 0.525], [-1.788, 1.938, -0.026], [-3.002, 2.021, 0.648], [-3.126, 1.407, 1.886], [-4.634, 1.495, 2.733], [-2.063, 0.717, 2.454], [-0.857, 0.645, 1.769], [2.625, 4.087, 0.024], [1.779, 3.386, -1.463], [1.731, 2.271, 1.4], [0.434, 1.448, -1.26], [2.289, 0.033, -0.238], [-0.376, -1.175, -0.473], [2.43, -2.232, -1.142], [-0.444, -3.408, -1.357], [0.68, -5.642, -1.429], [2.317, -4.83, -1.249], [-1.684, 2.414, -0.992], [-3.841, 2.549, 0.221], [-2.185, 0.241, 3.417], [-0.025, 0.101, 2.194]]}